# Conformers (computed, gas phase, atoms numbered as in the SMILES, hydrogens last, from a machine-learned potential, ±0.004 eV)

## c1nc(C[C@H]2CCN[C@H]3COC[C@@H]23)no1

conformer: shape | relative energy (eV)
1: N2-C3-C4-C5 -63°; C3-C4-C5-C6 175°; C4 on C5 equatorial; C10 on C9 equatorial; C12 on C13 axial | 0.000
2: N2-C3-C4-C5 61°; C3-C4-C5-C6 62°; C4 on C5 equatorial; C10 on C9 equatorial; C12 on C13 axial | 0.015
3: N2-C3-C4-C5 82°; C3-C4-C5-C6 174°; C4 on C5 equatorial; C10 on C9 equatorial; C12 on C13 axial | 0.025
4: N2-C3-C4-C5 -89°; C3-C4-C5-C6 61°; C4 on C5 equatorial; C10 on C9 equatorial; C12 on C13 axial | 0.057
5: N2-C3-C4-C5 -88°; C3-C4-C5-C6 62°; C4 on C5 equatorial; C10 on C9 equatorial; C12 on C13 axial | 0.057

## c1nc(C[C@H]2CCN[C@@H]3COC[C@H]23)no1

1: N2-C3-C4-C5 -64°; C3-C4-C5-C6 171°; C4 on C5 axial; C10 on C9 equatorial; C12 on C13 axial | 0.000
2: N2-C3-C4-C5 61°; C3-C4-C5-C6 62°; C4 on C5 axial; C10 on C9 equatorial; C12 on C13 axial | 0.005
3: N2-C3-C4-C5 63°; C3-C4-C5-C6 65°; C4 on C5 equatorial; C10 on C9 axial; C12 on C13 equatorial | 0.009
4: N2-C3-C4-C5 82°; C3-C4-C5-C6 -62°; C4 on C5 equatorial; C10 on C9 axial; C12 on C13 equatorial | 0.036
5: N2-C3-C4-C5 -84°; C3-C4-C5-C6 -65°; C4 on C5 equatorial; C10 on C9 axial; C12 on C13 equatorial | 0.036

## c1nc(C[C@H]2CCN[C@@H]3COC[C@@H]23)no1

1: N2-C3-C4-C5 -90°; C3-C4-C5-C6 58°; C4 on C5 axial; C10 on C9 equatorial; C12 on C13 equatorial | 0.000
2: N2-C3-C4-C5 159°; C3-C4-C5-C6 162°; C4 on C5 axial; C10 on C9 equatorial; C12 on C13 equatorial | 0.009
3: N2-C3-C4-C5 -88°; C3-C4-C5-C6 -61°; C4 on C5 axial; C10 on C9 equatorial; C12 on C13 equatorial | 0.104
4: N2-C3-C4-C5 82°; C3-C4-C5-C6 -63°; C4 on C5 axial; C10 on C9 equatorial; C12 on C13 equatorial | 0.110
5: N2-C3-C4-C5 61°; C3-C4-C5-C6 57° | 0.162

## c1nc(C[C@H]2O[C@@H]3CCC[C@@H]3O2)n[nH]1

1: N2-C3-C4-C5 -57°; C3-C4-C5-O6 176° | 0.000
2: N2-C3-C4-C5 61°; C3-C4-C5-O6 66° | 0.000
3: N2-C3-C4-C5 81°; C3-C4-C5-O6 -66° | 0.010
4: N2-C3-C4-C5 -116°; C3-C4-C5-O6 67° | 0.034
5: N2-C3-C4-C5 120°; C3-C4-C5-O6 179° | 0.034